# Reaction energies (computed, isolated molecules, 298.15 K, from a machine-learned potential, ±4 kJ/mol)

{"reaction": "CC(C)(Cl)c1ccc2ccc(Cl)nc2c1 + Cl -> CC(C)c1ccc2ccc(Cl)nc2c1 + ClCl", "type": "reverse of the chlorination of a saturated carbon", "heat_of_reaction_kj_per_mol": 130, "delta_g_kj_per_mol": 125}
{"reaction": "CC(C)c1ccc2c(Cl)cc(Cl)nc2c1 + Cl -> CC(C)c1ccc2ccc(Cl)nc2c1 + ClCl", "type": "reverse of the chlorination of the aromatic ring", "heat_of_reaction_kj_per_mol": 121, "delta_g_kj_per_mol": 119}
{"reaction": "CC(CCl)c1ccc2ccc(Cl)nc2c1 + Cl -> CC(C)c1ccc2ccc(Cl)nc2c1 + ClCl", "type": "reverse of the chlorination of a saturated carbon", "heat_of_reaction_kj_per_mol": 118, "delta_g_kj_per_mol": 116}
{"reaction": "CC(C)c1ccc2cc(Cl)c(Cl)nc2c1 + Cl -> CC(C)c1ccc2ccc(Cl)nc2c1 + ClCl", "type": "reverse of the chlorination of the aromatic ring", "heat_of_reaction_kj_per_mol": 110, "delta_g_kj_per_mol": 107}
{"reaction": "CC(C)c1ccc2c([N+](=O)[O-])cc(Cl)nc2c1 + O -> CC(C)c1ccc2ccc(Cl)nc2c1 + O[N+](=O)[O-]", "type": "reverse of the nitration of the aromatic ring with nitric acid", "heat_of_reaction_kj_per_mol": 101, "delta_g_kj_per_mol": 95}
{"reaction": "CCC + Cc1ccc2ccc(Cl)nc2c1 -> CC(C)c1ccc2ccc(Cl)nc2c1 + C", "type": "reverse of the exchange of groups with methane", "heat_of_reaction_kj_per_mol": -16, "delta_g_kj_per_mol": -6}
{"reaction": "CC(C)c1ccc2cc([N+](=O)[O-])c(Cl)nc2c1 + O -> CC(C)c1ccc2ccc(Cl)nc2c1 + O[N+](=O)[O-]", "type": "reverse of the nitration of the aromatic ring with nitric acid", "heat_of_reaction_kj_per_mol": 92, "delta_g_kj_per_mol": 86}
{"reaction": "Clc1ccc(-c2cncc(-c3ccccc3)c2)cc1 + Cl -> c1ccc(-c2cncc(-c3ccccc3)c2)cc1 + ClCl", "type": "reverse of the chlorination of the aromatic ring", "heat_of_reaction_kj_per_mol": 122, "delta_g_kj_per_mol": 121}
{"reaction": "Clc1ccccc1-c1cncc(-c2ccccc2)c1 + Cl -> c1ccc(-c2cncc(-c3ccccc3)c2)cc1 + ClCl", "type": "reverse of the chlorination of the aromatic ring", "heat_of_reaction_kj_per_mol": 117, "delta_g_kj_per_mol": 115}
{"reaction": "O=[N+]([O-])c1ccccc1-c1cncc(-c2ccccc2)c1 + O -> c1ccc(-c2cncc(-c3ccccc3)c2)cc1 + O[N+](=O)[O-]", "type": "reverse of the nitration of the aromatic ring with nitric acid", "heat_of_reaction_kj_per_mol": 110, "delta_g_kj_per_mol": 104}
{"reaction": "O=[N+]([O-])c1cccc(-c2cncc(-c3ccccc3)c2)c1 + O -> c1ccc(-c2cncc(-c3ccccc3)c2)cc1 + O[N+](=O)[O-]", "type": "reverse of the nitration of the aromatic ring with nitric acid", "heat_of_reaction_kj_per_mol": 126, "delta_g_kj_per_mol": 121}